## Isomers, calculated (isolated molecules, 298.15 K)

### C9H12N2O2 (±2 kJ/mol)

| isomer | ΔH relative to the lowest isomer listed (kJ/mol) |
| --- | --- |
| OC1(O)CCCCc2nnccc21 | 72 |
| COC(=O)[C@@H]1CCc2cn[nH]c2C1 | 12 |
| CN(C)CC(=O)c1ccc(C=O)[nH]1 | 66 |
| COC(=O)c1cncc(C)c1CN | 0 |

### C9H7N5O2S (±1.1 kJ/mol)

| isomer | ΔH relative to the lowest isomer listed (kJ/mol) |
| --- | --- |
| O=C(Nc1cncc(/C=N/O)n1)c1ccsn1 | 0 |
| O=C(Nc1cncc(/C=N\O)n1)c1ccsn1 | 8 |